Computed positions (Å), relaxed molecules. Atoms in the order of the SMILES, hydrogens last

C=CCC(C#N)(OC)OC:

Bonds of each atom but hydrogen, with their lengths:
C1: C2 1.331, H11 1.080, H12 1.082
C2: C1 1.331, C3 1.495, H13 1.084
C3: C2 1.495, C4 1.530, H14 1.092, H15 1.088
C4: C3 1.530, C5 1.493, O7 1.399, O9 1.395
C5: C4 1.493, N6 1.155
N6: C5 1.155
O7: C4 1.399, C8 1.424
C8: O7 1.424, H16 1.090, H17 1.090, H18 1.085
O9: C4 1.395, C10 1.425
C10: O9 1.425, H19 1.083, H20 1.089, H21 1.090

Double bond: C1=C2
Triple bond: C5#N6

21
C=CCC(C#N)(OC)OC
C 1.244 2.595 1.179
C 0.563 2.067 0.164
C 0.902 0.754 -0.466
C -0.297 -0.192 -0.554
C -1.324 0.393 -1.466
N -2.076 0.856 -2.211
O -0.978 -0.373 0.655
C -0.162 -0.856 1.717
O 0.197 -1.386 -1.080
C -0.794 -2.381 -1.321
H 0.978 3.555 1.595
H 2.093 2.083 1.613
H -0.281 2.606 -0.252
H 1.261 0.896 -1.488
H 1.690 0.245 0.086
H 0.420 -1.722 1.402
H 0.503 -0.074 2.085
H -0.847 -1.144 2.507
H -0.259 -3.252 -1.680
H -1.333 -2.626 -0.407
H -1.502 -2.046 -2.079

C=C/C=C/C=C/C(F)(F)F:

Bonds of each atom but hydrogen, with their lengths:
C1: C2 1.340, H11 1.080, H12 1.081
C2: C1 1.340, C3 1.447, H13 1.085
C3: C2 1.447, C4 1.348, H14 1.084
C4: C3 1.348, C5 1.445, H15 1.084
C5: C4 1.445, C6 1.338, H16 1.083
C6: C5 1.338, C7 1.486, H17 1.081
C7: C6 1.486, F8 1.342, F9 1.341, F10 1.337
F8: C7 1.342
F9: C7 1.341
F10: C7 1.337

Double bonds: C1=C2, C3=C4, C5=C6

C3=C4 E: C2 and C5 on opposite sides
C5=C6 E: C4 and C7 on opposite sides

17
C=C/C=C/C=C/C(F)(F)F
C -3.446 0.844 1.655
C -2.107 0.815 1.624
C -1.347 0.271 0.519
C 0.000 0.238 0.484
C 0.740 -0.313 -0.628
C 2.077 -0.355 -0.675
C 2.829 -0.921 -1.825
F 3.616 -1.938 -1.441
F 3.637 -0.005 -2.379
F 2.031 -1.383 -2.793
H -3.981 1.256 2.498
H -4.031 0.454 0.834
H -1.542 1.213 2.460
H -1.907 -0.131 -0.318
H 0.565 0.639 1.318
H 0.171 -0.710 -1.459
H 2.694 0.027 0.126

CC[C@H]1C(=O)OC[C@H]1OC:

Bonds of each atom but hydrogen, with their lengths:
C1: C2 1.521, H11 1.090, H12 1.091, H13 1.088
C2: C1 1.521, C3 1.517, H14 1.091, H15 1.088
C3: C2 1.517, C4 1.518, C8 1.523, H16 1.096
C4: C3 1.518, O5 1.195, O6 1.358
O5: C4 1.195
O6: C4 1.358, C7 1.433
C7: O6 1.433, C8 1.527, H17 1.091, H18 1.087
C8: C3 1.523, C7 1.527, O9 1.409, H19 1.094
O9: C8 1.409, C10 1.411
C10: O9 1.411, H20 1.084, H21 1.094, H22 1.093

Double bond: C4=O5

22
CC[C@H]1C(=O)OC[C@H]1OC
C 1.599 0.747 -1.817
C 1.543 -0.466 -0.901
C 0.118 -0.893 -0.605
C 0.022 -2.145 0.248
O 0.770 -3.077 0.278
O -1.100 -2.085 1.011
C -1.792 -0.854 0.769
C -0.761 0.091 0.156
O 0.027 0.720 1.140
C -0.619 1.826 1.733
H 1.131 1.612 -1.348
H 1.084 0.552 -2.759
H 2.628 1.013 -2.049
H 2.057 -1.315 -1.353
H 2.049 -0.251 0.038
H -0.396 -1.135 -1.542
H -2.620 -1.039 0.083
H -2.181 -0.502 1.721
H -1.229 0.840 -0.489
H 0.065 2.239 2.466
H -0.849 2.587 0.981
H -1.545 1.538 2.237